**Computed reaction thermochemistry (gas phase, 298.15 K, ±3 kJ/mol)**

reaction: type; ΔH (kJ/mol); ΔG (kJ/mol)
CCC(NC)OC -> CCC(=NC)OC + hydrogen, [H][H]: reverse of the hydrogenation of the C=N bond; 55.6; 18.0
neopentane, CC(C)(C)C + O=C(O)CNCCO -> CC(C)(C)C(NCCO)C(=O)O + methane, C: reverse of the exchange of groups with methane; -11.4; -8.5
C=Cc1cc(Cl)ccc1Br + hydrogen chloride, Cl -> C=Cc1ccccc1Br + chlorine, ClCl: reverse of the chlorination of the aromatic ring; 120.8; 118.9
ethane, CC + O=CNC1CCC(=O)O1 -> CC(=O)NC1CCC(=O)O1 + methane, C: reverse of the exchange of groups with methane; -39.0; -38.1
CS(=O)(=O)C(O)(S)Cl + hydrogen chloride, Cl -> CS(=O)(=O)C(O)S + chlorine, ClCl: reverse of the chlorination of a saturated carbon; 114.7; 109.6